Computed bonds broken and formed (gas phase, 298.15 K, bond dissociation enthalpies in kcal/mol, machine-learned potential, ±0.7 kcal/mol):

O=CCNC(=O)c1cccc(-c2ccccc2)c1 + chloromethane (CCl) → CC(=O)NCC=O + Clc1cccc(-c2ccccc2)c1; broken C-C in O=CCNC(=O)c1cccc(-c2ccccc2)c1 102.3, C-Cl in chloromethane (CCl) 83.6; formed C-C in CC(=O)NCC=O 89.4, C-Cl in Clc1cccc(-c2ccccc2)c1 96.9; ΔH 185.9 - 186.3 = -0.4 kcal/mol